# Reaction energies (calculated, gas phase, 298.15 K, machine-learned potential, ±2 kJ/mol)

| reaction | type | heat of reaction (kJ/mol) | ΔG (kJ/mol) |
| --- | --- | --- | --- |
| CC(=O)ONCS + C -> CC + O=CONCS | exchange of groups with methane | 43 | 43 |
| CC(=O)ONCS + ClCl -> CC(=O)ONC(S)Cl + Cl | chlorination of a saturated carbon | -117 | -115 |
| CC(=O)ONCS + ClCl -> O=C(CCl)ONCS + Cl | chlorination of a saturated carbon | -95 | -91 |